**Computed conformers of CC/C=C\C(=O)OCO (isolated molecules, atoms numbered as in the SMILES, hydrogens last, from a machine-learned potential, ±0.1 kcal/mol)**

| conformer | shape | relative energy (kcal/mol) |
| --- | --- | --- |
| 1 | C1-C2-C3-C4 -93°; C3-C4-C5-O6 9°; C4-C5-O7-C8 179°; C5-O7-C8-O9 68°; O7-C8-O9-H19 -73°; hydrogen bond O9-H···O6 2.20 Å | 0.00 |
| 2 | C1-C2-C3-C4 97°; C3-C4-C5-O6 -10°; C4-C5-O7-C8 -179°; C5-O7-C8-O9 -68°; O7-C8-O9-H19 73°; hydrogen bond O9-H···O6 2.20 Å | 0.01 |
| 3 | C1-C2-C3-C4 -123°; C3-C4-C5-O6 1°; C4-C5-O7-C8 178°; C5-O7-C8-O9 69°; O7-C8-O9-H19 -73°; hydrogen bond O9-H···O6 2.20 Å | 0.09 |
| 4 | C1-C2-C3-C4 -96°; C3-C4-C5-O6 -166°; C4-C5-O7-C8 178°; C5-O7-C8-O9 68°; O7-C8-O9-H19 -73°; hydrogen bond O9-H···O6 2.19 Å | 1.21 |
| 5 | C1-C2-C3-C4 -100°; C3-C4-C5-O6 -165°; C4-C5-O7-C8 178°; C5-O7-C8-O9 68°; O7-C8-O9-H19 -73°; hydrogen bond O9-H···O6 2.20 Å | 1.22 |